Conformers of CC(=O)O/C=C/C=C/C=C/OC(F)(F)F, computed (gas phase, atoms numbered as in the SMILES, hydrogens last, ±0.004 eV)

conformer: shape | energy above the lowest (eV)
- 1: C1-C2-O4-C5 180°; C2-O4-C5-C6 180°; C5-C6-C7-C8 -180°; C7-C8-C9-C10 -180°; C9-C10-O11-C12 179° | 0.000
- 2: C1-C2-O4-C5 180°; C2-O4-C5-C6 180°; C5-C6-C7-C8 -180°; C7-C8-C9-C10 -180°; C9-C10-O11-C12 0° | 0.056
- 3: C1-C2-O4-C5 180°; C2-O4-C5-C6 180°; C5-C6-C7-C8 179°; C7-C8-C9-C10 -33°; C9-C10-O11-C12 174° | 0.128
- 4: C1-C2-O4-C5 -179°; C2-O4-C5-C6 -179°; C5-C6-C7-C8 -30°; C7-C8-C9-C10 -180°; C9-C10-O11-C12 177° | 0.134
- 5: C1-C2-O4-C5 -180°; C2-O4-C5-C6 2°; C5-C6-C7-C8 180°; C7-C8-C9-C10 -180°; C9-C10-O11-C12 -180° | 0.140